Bond strengths of NCCOC(=O)CN, calculated (gas phase, 298.15 K, some bonds left out, ±0.02 eV):

bond	radicals formed	bond dissociation enthalpy (eV)
C-N	[NH2] + [CH2]COC(=O)CN	3.776
C-C	[CH2]N + [CH2]OC(=O)CN	3.599
C-O	NCC[O] + NC[C]=O	4.311
C-C	NCCO[C]=O + [CH2]N	3.749
C-N	[CH2]C(=O)OCCN + [NH2]	3.579
N-H	[NH]CCOC(=O)CN + [H]	4.380
C-H	N[CH]COC(=O)CN + [H]	3.984
C-H	NC[CH]OC(=O)CN + [H]	4.309
C-H	N[CH]C(=O)OCCN + [H]	3.514
N-H	[NH]CC(=O)OCCN + [H]	4.361